Reaction energies, calculated (isolated molecules, 298.15 K, machine-learned potential, ±0.8 kcal/mol)

reaction	type	heat of reaction (kcal/mol)	Gibbs energy of reaction (kcal/mol)	log10 K
BrC1CCCC(C2CC2)O1 + N → NC1CCCC(C2CC2)O1 + Br	exchange of bromine for amino	1.5	2.1	-1.5
BrC1CCCC(C2CC2)O1 + ClCl → ClC1CCC(Br)OC1C1CC1 + Cl	chlorination of a saturated carbon	-29.9	-29.1	21.4
O=C(NCCl)c1cccc(Cl)c1 + ClCl → O=C(NCCl)c1cc(Cl)ccc1Cl + Cl	chlorination of the aromatic ring	-26.4	-25.6	18.7
O=C(NCCl)c1cccc(Cl)c1 + C → Cc1cccc(Cl)c1 + O=CNCCl	exchange of groups with methane	8.6	5.3	-3.9
CS(=O)CSSC[SiH3] + ClCl → CS(=O)C(Cl)SSC[SiH3] + Cl	chlorination of a saturated carbon	-25.3	-24.9	18.3
CS(=O)CSSC[SiH3] + [H][H] → CS(=O)CS + [SiH3]CS	cleavage of the disulfide with hydrogen	-4.2	-8.2	6.0
CCCOC(=O)C(O)C=O + NO → CCCOC(=O)C(O)C=NO + O	oxime formation	-13.3	-11.8	8.7
CCCOC(=O)C(O)C=O + CO → CCCOC(=O)C(O)C(O)OC	addition of methanol to the carbonyl group	-16.6	-3.2	2.3
NC(=O)C1CCCC(C2CC2)O1 + ClCl → NC(=O)C1CCCC(C2(Cl)CC2)O1 + Cl	chlorination of a saturated carbon	-29.1	-28.2	20.6
NC(=O)C1CCCC(C2CC2)O1 + ClCl → NC(=O)C1CCC(Cl)C(C2CC2)O1 + Cl	chlorination of a saturated carbon	-30.3	-29.6	21.7
Sc1ccc(Cc2ccccc2)nn1 + C → Cc1ccc(S)nn1 + Cc1ccccc1	exchange of groups with methane	2.9	-0.9	0.6
Sc1ccc(Cc2ccccc2)nn1 + O[N+](=O)[O-] → O=[N+]([O-])c1cc(S)nnc1Cc1ccccc1 + O	nitration of the aromatic ring with nitric acid	-24.1	-22.2	16.3
CCC1NC1[Si](C)(C)C + C → CC + CC1NC1[Si](C)(C)C	exchange of groups with methane	3.0	2.2	-1.6
CCC1NC1[Si](C)(C)C + ClCl → CC(Cl)C1NC1[Si](C)(C)C + Cl	chlorination of a saturated carbon	-31.7	-30.9	22.7
O=C=CC=Cc1ccc(F)cc1 + C=CC=C → O=C=CC1CC=CCC1c1ccc(F)cc1	Diels-Alder reaction with 1,3-butadiene	-33.7	-18.7	13.7
O=C=CC=Cc1ccc(F)cc1 + C=C → O=C1C=CC(c2ccc(F)cc2)CC1	Diels-Alder reaction with ethylene	-44.6	-30.3	22.2
c1ccc(CCOCc2ccccc2)cc1 + C → CCOCc1ccccc1 + Cc1ccccc1	exchange of groups with methane	4.1	0.0	-0.0
c1ccc(CCOCc2ccccc2)cc1 + O[N+](=O)[O-] → O=[N+]([O-])c1ccccc1CCOCc1ccccc1 + O	nitration of the aromatic ring with nitric acid	-28.9	-26.8	19.6
C=CCCOCOC + Br → COCOCCC(C)Br	addition of hydrogen bromide to the C=C bond	-21.1	-9.5	7.0
C=CCCOCOC + Cl → COCOCCC(C)Cl	addition of hydrogen chloride to the C=C bond	-17.2	-5.7	4.1
CC(C)(C)c1cccc(C=CCN)c1 + Br → CC(C)(C)c1cccc(CC(Br)CN)c1	addition of hydrogen bromide to the C=C bond	-17.3	-5.6	4.1
CC(C)(C)c1cccc(C=CCN)c1 + [H][H] → CC(C)(C)c1cccc(CCCN)c1	hydrogenation of the C=C bond	-27.0	-17.8	13.0
CC(=O)NC1CCC(S(C)(=O)=O)CC1 + O → CC(=O)O + CS(=O)(=O)C1CCC(N)CC1	hydrolysis of the C(=O)-N bond	5.1	3.9	-2.9
CC(=O)NC1CCC(S(C)(=O)=O)CC1 + ClCl → CC(=O)NC1(Cl)CCC(S(C)(=O)=O)CC1 + Cl	chlorination of a saturated carbon	-30.8	-29.3	21.5